Calculated enthalpies of isomers (gas phase, 298.15 K)

**C12H18O (±0.6 kcal/mol)**

isomer: ΔH relative to the lowest isomer listed (kcal/mol)
CC#C[C@H]1CC[C@@H](C(C)(C)C)C1=O: 20.9
COCCCCCc1ccccc1: 1.3
COC[C@H](C)CCc1ccccc1: 0.0

**C11H21N2O2P (±0.7 kcal/mol)**

CP(C)[C@H]1NCOC[C@@H]1C(=O)NC1CCC1: 0.0
CP(C)N1[C@H](NO)C[C@H]2CCCC[C@]21C=O: 12.7

**C6H8N2OS (±0.2 kcal/mol)**

C[S@](=O)C[C@H](C#N)CC#N: 0.2
C[S@](=O)C[C@@H](C#N)CC#N: 0.0

**C7H14N2O (±0.2 kcal/mol)**

O/N=C\[C@H]1CCCCCN1: 1.0
O/N=C/[C@H]1CCCCCN1: 0.0

**C5H12N2O (±0.4 kcal/mol)**

COCN(C)/C=C\N: 49.5
OCC[C@H]1CNCN1: 30.2
COC1CNCNC1: 38.9
NCC/N=C/CCO: 32.9
C[C@H](N)CCC(N)=O: 0.0
CC(=O)NC[C@H](C)N: 3.0

**C4H8FN (±0.16 kcal/mol)**

C/N=C/CCF: 0.0
C/N=C\CCF: 3.8

**C13H16N4O2 (±0.8 kcal/mol)**

C[C@H]1CCc2c(C(N)=O)cn(/C=N/OC#N)c2CC1: 68.1
CN(C)c1ccc(C(=O)Cc2nccn2CO)cn1: 23.8
CN(C(N)=O)C(=O)c1cnccc1C(C)(C)CC#N: 0.0
COc1nc2nccnc2cc1NC[C@H]1CCOC1: 34.5

**C12H12FNO2 (±0.3 kcal/mol)**

O=[N+]([O-])[C@H]1C=CCC[C@H]1c1ccc(F)cc1: 1.0
O=[N+]([O-])[C@H]1C=CCC[C@@H]1c1ccc(F)cc1: 0.0